## Computed reaction thermochemistry (gas phase, 298.15 K, from a machine-learned potential, ±2 kJ/mol)

reaction: type | ΔH (kJ/mol) | ΔG (kJ/mol) | log10 K
COCC1CCC1=O + hydrogen cyanide (C#N) -> COCC1CCC1(O)C#N: addition of hydrogen cyanide to the carbonyl group | -53 | -4 | 0.7
OCCOCS + methane (C) -> ethanol (CCO) + COCS: exchange of groups with methane | 27 | 18 | -3.1
CC(C)(C)c1nnon1 + chlorine (ClCl) -> CC(C)(CCl)c1nnon1 + hydrogen chloride (Cl): chlorination of a saturated carbon | -120 | -118 | 20.6
ClCC1CCN1 + water (O) -> OCC1CCN1 + hydrogen chloride (Cl): exchange of chlorine for hydroxyl | 17 | 21 | -3.7